Computed bond dissociation enthalpy by substituent (gas phase, 298.15 K, ±2 kJ/mol)

substituent: molecule; product; bond dissociation enthalpy (kJ/mol)
chloro: ClCC(Cl)c1ccc(Cl)cc1; ClC[CH]c1ccc(Cl)cc1 + [Cl]; 298
H: CC(Cl)c1ccc(Cl)cc1; C[CH]c1ccc(Cl)cc1 + [Cl]; 301
2-furyl: Clc1ccc(C(Cl)Cc2ccco2)cc1; Clc1ccc([CH]Cc2ccco2)cc1 + [Cl]; 308
4-aminophenyl: Nc1ccc(CC(Cl)c2ccc(Cl)cc2)cc1; Nc1ccc(C[CH]c2ccc(Cl)cc2)cc1 + [Cl]; 310
4-methylphenyl: Cc1ccc(CC(Cl)c2ccc(Cl)cc2)cc1; Cc1ccc(C[CH]c2ccc(Cl)cc2)cc1 + [Cl]; 310
hydroxy: OCC(Cl)c1ccc(Cl)cc1; OC[CH]c1ccc(Cl)cc1 + [Cl]; 311

bromo: CC(CBr)CC1CC1; [CH3] + BrC[CH]CC1CC1; 359
hydroxymethyl: CC(CCO)CC1CC1; [CH3] + OCC[CH]CC1CC1; 366
isopropyl: CC(C)CC(C)CC1CC1; CC(C)C[CH]CC1CC1 + [CH3]; 367
acetyl: CC(=O)CC(C)CC1CC1; CC(=O)C[CH]CC1CC1 + [CH3]; 370
cyclopropyl: CC(CC1CC1)CC1CC1; [CH3] + [CH](CC1CC1)CC1CC1; 370
formyl: CC(CC=O)CC1CC1; [CH3] + O=CC[CH]CC1CC1; 370
hydroxy: CC(CO)CC1CC1; [CH3] + OC[CH]CC1CC1; 371
methoxycarbonyl: COC(=O)CC(C)CC1CC1; COC(=O)C[CH]CC1CC1 + [CH3]; 372

2-thienyl: CC(=O)OCC(CC=O)c1cccs1; CC(=O)OCC(C[C]=O)c1cccs1 + [H]; 374
H: CC(=O)OCCCC=O; CC(=O)OCCC[C]=O + [H]; 375
acetamido: CC(=O)NC(CC=O)COC(C)=O; CC(=O)NC(C[C]=O)COC(C)=O + [H]; 375
methoxy: COC(CC=O)COC(C)=O; COC(C[C]=O)COC(C)=O + [H]; 375
trifluoromethoxy: CC(=O)OCC(CC=O)OC(F)(F)F; CC(=O)OCC(C[C]=O)OC(F)(F)F + [H]; 376
acetyl: CC(=O)OCC(CC=O)C(C)=O; CC(=O)OCC(C[C]=O)C(C)=O + [H]; 377
phenoxy: CC(=O)OCC(CC=O)Oc1ccccc1; CC(=O)OCC(C[C]=O)Oc1ccccc1 + [H]; 378
dihydroxyboryl: CC(=O)OCC(CC=O)B(O)O; CC(=O)OCC(C[C]=O)B(O)O + [H]; 380